# Computed reaction energies (gas phase, 298.15 K, ±3 to 6 kJ/mol)

| reaction | type | ΔH (kJ/mol) | Gibbs energy of reaction (kJ/mol) |
| --- | --- | --- | --- |
| C=CCC=NOC(=O)CC#CC + ClCl → C=CCC=NOC(=O)C(Cl)C#CC + Cl | chlorination of a saturated carbon | -97.2 | -94.8 |
| C=CCC=NOC(=O)CC#CC + BrBr → CC#CCC(=O)ON=CCC(Br)CBr | addition of bromine to the C=C bond | -128.6 | -71.9 |
| C=CCC=NOC(=O)CC#CC + Cl → CC#CCC(=O)ON=CCCCCl | addition of hydrogen chloride to the C=C bond | -71.9 | -20.4 |
| C=CCC=NOC(=O)CC#CC + Br → CC#CCC(=O)ON=CCC(C)Br | addition of hydrogen bromide to the C=C bond | -84.4 | -33.4 |
| CC(=O)OC1CCC(C(N)=O)CC1 + C → CC(=O)OC1CCC(C)CC1 + NC=O | exchange of groups with methane | 31.6 | 23.4 |
| CC(=O)OC1CCC(C(N)=O)CC1 + C → CC + NC(=O)C1CCC(OC=O)CC1 | exchange of groups with methane | 41.1 | 39.5 |
| CC(=O)OC1CCC(C(N)=O)CC1 + ClCl → NC(=O)C1CCC(OC(=O)CCl)CC1 + Cl | chlorination of a saturated carbon | -96.4 | -92.0 |
| CC(=O)OC1CCC(C(N)=O)CC1 + O → CC(=O)O + NC(=O)C1CCC(O)CC1 | hydrolysis of the C(=O)-O bond | 16.9 | 10.6 |
| C[Si](C)(C)c1nc2c([nH]1)CC([N+](=O)[O-])C(COc1cnon1)CC2 + ClCl → C[Si](C)(CCl)c1nc2c([nH]1)CC([N+](=O)[O-])C(COc1cnon1)CC2 + Cl | chlorination of a saturated carbon | -101.3 | -100.6 |
| C[Si](C)(C)c1nc2c([nH]1)CC([N+](=O)[O-])C(COc1cnon1)CC2 + 3 [H][H] → C[Si](C)(C)c1nc2c([nH]1)CC(N)C(COc1cnon1)CC2 + 2 O | reduction of the nitro group with hydrogen | -438.1 | -426.5 |
| C[Si](C)(C)c1nc2c([nH]1)CC([N+](=O)[O-])C(COc1cnon1)CC2 + C → CC1CCc2nc([Si](C)(C)C)[nH]c2CC1[N+](=O)[O-] + COc1cnon1 | exchange of groups with methane | 17.8 | 1.4 |
| C[Si](C)(C)c1nc2c([nH]1)CC([N+](=O)[O-])C(COc1cnon1)CC2 + O[N+](=O)[O-] → C[Si](C)(C)c1nc2c([nH]1)CC([N+](=O)[O-])C(COc1nonc1[N+](=O)[O-])CC2 + O | nitration of the aromatic ring with nitric acid | -70.1 | -60.9 |
| FC(F)(F)C1COC(Cl)C1 + O → OC1CC(C(F)(F)F)CO1 + Cl | exchange of chlorine for hydroxyl | -0.4 | 1.9 |
| FC(F)(F)C1COC(Cl)C1 + ClCl → FC(F)(F)C1COC(Cl)(Cl)C1 + Cl | chlorination of a saturated carbon | -109.8 | -106.5 |
| FC(F)(F)C1COC(Cl)C1 → FC(F)(F)C1C=COC1 + Cl | loss of hydrogen chloride | 66.8 | 20.7 |
| FC(F)(F)C1COC(Cl)C1 + ClCl → FC(F)(F)C1COC(Cl)C1Cl + Cl | chlorination of a saturated carbon | -105.7 | -102.5 |
| F[SiH2]COc1ccccc1 + ClCl → F[SiH2]COc1ccccc1Cl + Cl | chlorination of the aromatic ring | -116.1 | -113.8 |
| F[SiH2]COc1ccccc1 + ClCl → F[SiH2]C(Cl)Oc1ccccc1 + Cl | chlorination of a saturated carbon | -125.6 | -122.1 |
| F[SiH2]COc1ccccc1 + O[N+](=O)[O-] → O=[N+]([O-])c1ccc(OC[SiH2]F)cc1 + O | nitration of the aromatic ring with nitric acid | -130.4 | -124.1 |
| F[SiH2]COc1ccccc1 + O[N+](=O)[O-] → O=[N+]([O-])c1ccccc1OC[SiH2]F + O | nitration of the aromatic ring with nitric acid | -104.1 | -98.4 |
| C#Cc1nccc(NC(C)=O)n1 + ClCl → C#Cc1nc(Cl)cc(NC(C)=O)n1 + Cl | chlorination of the aromatic ring | -126.1 | -124.0 |
| C#Cc1nccc(NC(C)=O)n1 + ClCl → C#Cc1ncc(Cl)c(NC(C)=O)n1 + Cl | chlorination of the aromatic ring | -103.1 | -98.5 |
| C#Cc1nccc(NC(C)=O)n1 + O → C#Cc1nccc(N)n1 + CC(=O)O | hydrolysis of the C(=O)-N bond | 0.2 | -5.5 |
| C#Cc1nccc(NC(C)=O)n1 + O[N+](=O)[O-] → C#Cc1nc(NC(C)=O)cc([N+](=O)[O-])n1 + O | nitration of the aromatic ring with nitric acid | -107.3 | -101.6 |